Computed positions (Å), relaxed molecules. Atoms in the order of the SMILES, hydrogens last

atom x y z
C1 -1.431 1.678 0.573
P2 -0.956 -0.004 0.005
C3 -1.226 -0.914 1.581
C4 0.850 0.186 0.115
C5 1.729 -0.221 -0.808
C6 1.389 -0.923 -2.079
F7 2.055 -0.300 -3.132
H8 -0.902 1.964 1.483
H9 -1.212 2.402 -0.210
H10 -2.504 1.699 0.766
H11 -0.859 -1.934 1.481
H12 -2.295 -0.957 1.785
H13 -0.723 -0.433 2.421
H14 1.241 0.668 1.009
H15 2.789 -0.055 -0.650
H16 1.732 -1.958 -2.055
H17 0.322 -0.896 -2.287

Bonds of each atom but hydrogen, with their lengths:
C1: P2 1.838, H8 1.091, H9 1.089, H10 1.090
P2: C1 1.838, C3 1.840, C4 1.819
C3: P2 1.840, H11 1.089, H12 1.089, H13 1.091
C4: P2 1.819, C5 1.338, H14 1.088
C5: C4 1.338, C6 1.491, H15 1.084
C6: C5 1.491, F7 1.393, H16 1.091, H17 1.087
F7: C6 1.393

Double bond: C4=C5

C4=C5 Z: P2 and C6 on the same side

SMILES: CP(C)/C=C\CF

---

atom x y z
C1 -2.807 -0.120 -0.917
C2 -1.280 -0.142 -0.854
C3 -0.719 -0.088 -2.271
C4 -0.827 -1.426 -0.166
C5 -0.861 1.111 -0.047
C6 0.618 1.297 0.118
S7 1.544 2.274 -0.806
O8 1.072 0.547 1.124
C9 2.474 0.543 1.390
C10 2.718 -0.482 2.457
F11 2.505 -1.752 1.950
H12 -3.165 0.785 -1.410
H13 -3.239 -0.159 0.084
H14 -3.176 -0.980 -1.478
H15 0.370 -0.117 -2.274
H16 -1.030 0.823 -2.783
H17 -1.082 -0.943 -2.843
H18 0.258 -1.517 -0.139
H19 -1.225 -2.289 -0.702
H20 -1.190 -1.471 0.862
H21 -1.304 1.040 0.949
H22 -1.255 1.994 -0.545
H23 3.020 0.302 0.479
H24 2.786 1.533 1.726
H25 2.044 -0.341 3.300
H26 3.752 -0.421 2.795

Bonds of each atom but hydrogen, with their lengths:
C1: C2 1.528, H12 1.091, H13 1.091, H14 1.091
C2: C1 1.528, C3 1.525, C4 1.526, C5 1.548
C3: C2 1.525, H15 1.089, H16 1.090, H17 1.091
C4: C2 1.526, H18 1.089, H19 1.091, H20 1.091
C5: C2 1.548, C6 1.500, H21 1.092, H22 1.088
C6: C5 1.500, S7 1.633, O8 1.334
S7: C6 1.633
O8: C6 1.334, C9 1.427
C9: O8 1.427, C10 1.500, H23 1.089, H24 1.091
C10: C9 1.500, F11 1.384, H25 1.088, H26 1.090
F11: C10 1.384

Double bond: C6=S7

SMILES: CC(C)(C)CC(=S)OCCF